# Reaction enthalpies from bond strengths (calculated, isolated molecules, 298.15 K, bond dissociation enthalpies in kJ/mol, machine-learned potential, ±2 kJ/mol)

OB(O)c1ccsn1 + ClCl → Cl + OB(O)c1nscc1Cl
Broken: H-C in OB(O)c1ccsn1 490.0, Cl-Cl in ClCl 242.0
Formed: H-Cl in Cl 431.1, C-Cl in OB(O)c1nscc1Cl 405.1
ΔH = 732.0 - 836.2 = -104.2 kJ/mol

O=[N+]([O-])c1cncc(-c2ccccc2)c1 + [H][H] → c1ccc(-c2cccnc2)cc1 + O=[NH+][O-]
Broken: C-N in O=[N+]([O-])c1cncc(-c2ccccc2)c1 300.7, H-H in [H][H] 435.4
Formed: C-H in c1ccc(-c2cccnc2)cc1 472.9, N-H in O=[NH+][O-] 294.5
ΔH = 736.1 - 767.4 = -31.3 kJ/mol

CCCC(C)c1ccccc1 + CCl → CCCC(C)c1ccc(C)cc1 + Cl
Broken: C-H in CCCC(C)c1ccccc1 472.3, C-Cl in CCl 349.7
Formed: C-C in CCCC(C)c1ccc(C)cc1 432.0, H-Cl in Cl 431.1
ΔH = 822.0 - 863.1 = -41.1 kJ/mol